Conformers (calculated, gas phase, atoms numbered as in the SMILES, hydrogens last, ±0.1 kcal/mol):

CC#CC[C@@H](CC=O)OC(C)=O

conformer: shape | ΔE (kcal/mol)
1: C3-C4-C5-C6 64°; C4-C5-C6-C7 -172°; C5-C6-C7-O8 9°; C4-C5-O9-C10 86°; C5-O9-C10-C11 176° | 0.00
2: C3-C4-C5-C6 64°; C4-C5-C6-C7 -176°; C5-C6-C7-O8 -119°; C4-C5-O9-C10 150°; C5-O9-C10-C11 177° | 0.36
3: C3-C4-C5-C6 -55°; C4-C5-C6-C7 -171°; C5-C6-C7-O8 9°; C4-C5-O9-C10 82°; C5-O9-C10-C11 177° | 0.36
4: C3-C4-C5-C6 64°; C4-C5-C6-C7 -177°; C5-C6-C7-O8 -135°; C4-C5-O9-C10 82°; C5-O9-C10-C11 179° | 0.47
5: C3-C4-C5-C6 176°; C4-C5-C6-C7 -71°; C5-C6-C7-O8 0°; C4-C5-O9-C10 157°; C5-O9-C10-C11 -177° | 0.88

CSc1cc(-c2ccc(Cl)cc2)n[nH]1

1: C1-S2-C3-C4 -86°; C4-C5-C6-C7 -171° | 0.00
2: C1-S2-C3-C4 -86°; C4-C5-C6-C7 -15° | 0.03
3: C1-S2-C3-C4 1°; C4-C5-C6-C7 0° | 0.85

C#C[C@@H]1C[C@@H](F)[C@H](OCc2ccc3ncoc3c2)CCO1

1: C5-C7-O8-C9 71°; C7-O8-C9-C10 65°; O8-C9-C10-C11 60° | 0.00
2: C5-C7-O8-C9 143°; C7-O8-C9-C10 78°; O8-C9-C10-C11 -122° | 0.47
3: C5-C7-O8-C9 153°; C7-O8-C9-C10 -70°; O8-C9-C10-C11 148° | 0.50

C#C[C@@H]1C[C@H](F)[C@@H](OCc2ccc3ncoc3c2)CCO1

1: C5-C7-O8-C9 -68°; C7-O8-C9-C10 -65°; O8-C9-C10-C11 -58° | 0.00
2: C5-C7-O8-C9 -94°; C7-O8-C9-C10 -65°; O8-C9-C10-C11 128° | 0.86
3: C5-C7-O8-C9 -67°; C7-O8-C9-C10 -173°; O8-C9-C10-C11 56° | 1.20
4: C5-C7-O8-C9 -63°; C7-O8-C9-C10 91°; O8-C9-C10-C11 46° | 1.27
5: C5-C7-O8-C9 -97°; C7-O8-C9-C10 174°; O8-C9-C10-C11 -85° | 1.93

C#C[C@@H]1C[C@H](F)[C@H](OCc2ccc3ncoc3c2)CCO1

1: C5-C7-O8-C9 82°; C7-O8-C9-C10 63°; O8-C9-C10-C11 -119° | 0.00
2: C5-C7-O8-C9 94°; C7-O8-C9-C10 68°; O8-C9-C10-C11 -128° | 0.05
3: C5-C7-O8-C9 151°; C7-O8-C9-C10 -70°; O8-C9-C10-C11 -40° | 0.53
4: C5-C7-O8-C9 71°; C7-O8-C9-C10 -110°; O8-C9-C10-C11 125° | 1.15
5: C5-C7-O8-C9 72°; C7-O8-C9-C10 166°; O8-C9-C10-C11 159° | 4.12

C=C[C@@H](C=O)OC/C=C/S(C)(=O)=O

1: C1-C2-C3-C4 -110°; C2-C3-C4-O5 -72°; C2-C3-O6-C7 82°; C3-O6-C7-C8 -172°; O6-C7-C8-C9 0° | 0.00
2: C1-C2-C3-C4 105°; C2-C3-C4-O5 121°; C2-C3-O6-C7 164°; C3-O6-C7-C8 -82°; O6-C7-C8-C9 -5° | 0.11
3: C1-C2-C3-C4 100°; C2-C3-C4-O5 116°; C2-C3-O6-C7 170°; C3-O6-C7-C8 -175°; O6-C7-C8-C9 -4° | 0.82
4: C1-C2-C3-C4 28°; C2-C3-C4-O5 -97°; C2-C3-O6-C7 167°; C3-O6-C7-C8 179°; O6-C7-C8-C9 1° | 1.03
5: C1-C2-C3-C4 -114°; C2-C3-C4-O5 -96°; C2-C3-O6-C7 168°; C3-O6-C7-C8 176°; O6-C7-C8-C9 130° | 1.92